# Computed tautomeric equilibria (isolated molecules, 298.15 K, from a machine-learned potential, ±0.4 kcal/mol)

tautomer A: tautomer B; ΔH (A to B) (kcal/mol); ΔG (A to B) (kcal/mol); B at equilibrium (%)
CSc1csc(O)n1: CSc1csc(=O)[nH]1; -6.2; -6.4; >99
NC(CB(O)O)[N+](=O)[O-]: NC(CB(O)O)=[N+]([O-])O; 7.3; 7.3; <1
NCC(=O)NC[N+](=O)[O-]: NCC(O)=NC=[N+]([O-])O; 20.8; 21.5; <1
NCC(=O)NC[N+](=O)[O-]: NCC(O)=NC[N+](=O)[O-]; 13.9; 14.3; <1
NCC(=O)NC[N+](=O)[O-]: N=CC(O)NC[N+](=O)[O-]; 22.8; 23.2; <1
NCC(=O)NC[N+](=O)[O-]: NC=C(O)NC[N+](=O)[O-]; 21.3; 21.6; <1
CC#Cc1cc[nH]n1: CC#Cc1ccn[nH]1; -1.1; -1.1; 87
CCC(C)CCC=O: CCC(C)CC=CO; 7.9; 8.7; <1
CCCC(=O)C(C)C: CCCC(O)=C(C)C; 11.3; 10.8; <1
CCCC(=O)C(C)C: CCC=C(O)C(C)C; 11.1; 11.0; <1